# Calculated conformers (gas phase, atoms numbered as in the SMILES, hydrogens last, ±0.1 kcal/mol)

## CCO[C@H](O)c1ccc(C[C@]23CCN[C@H]2COCC3)cc1

conformer	shape	ΔE (kcal/mol)
1	C1-C2-O3-C4 180°; C2-O3-C4-O5 -67°; O3-C4-O5-H28 -69°; O3-C4-C6-C7 163°; C8-C9-C10-C11 89°; C10 on C11 axial; C12 on C11 equatorial; N14 on C15 axial	0.00
2	C1-C2-O3-C4 -175°; C2-O3-C4-O5 -67°; O3-C4-O5-H28 -71°; O3-C4-C6-C7 168°; C8-C9-C10-C11 -86°; C10 on C11 equatorial; C12 on C11 axial; N14 on C15 equatorial	0.24
3	C1-C2-O3-C4 -180°; C2-O3-C4-O5 -67°; O3-C4-O5-H28 -69°; O3-C4-C6-C7 166°; C8-C9-C10-C11 -86°; C10 on C11 equatorial; C12 on C11 axial; N14 on C15 equatorial	0.37
4	C1-C2-O3-C4 178°; C2-O3-C4-O5 63°; O3-C4-O5-H28 61°; O3-C4-C6-C7 131°; C8-C9-C10-C11 -85°; C10 on C11 equatorial; C12 on C11 axial; N14 on C15 equatorial	1.10
5	C1-C2-O3-C4 -178°; C2-O3-C4-O5 65°; O3-C4-O5-H28 59°; O3-C4-C6-C7 -54°; C8-C9-C10-C11 -87°; C10 on C11 equatorial; C12 on C11 axial; N14 on C15 equatorial	1.13

## CCO[C@H](O)c1ccc(C[C@]23CCN[C@@H]2COCC3)cc1

conformer	shape	ΔE (kcal/mol)
1	C1-C2-O3-C4 -178°; C2-O3-C4-O5 -67°; O3-C4-O5-H28 -70°; O3-C4-C6-C7 -15°; C8-C9-C10-C11 -89°; C10 on C11 axial; C12 on C11 equatorial; N14 on C15 equatorial	0.00
2	C1-C2-O3-C4 176°; C2-O3-C4-O5 63°; O3-C4-O5-H28 61°; O3-C4-C6-C7 132°; C8-C9-C10-C11 -88°; C10 on C11 axial; C12 on C11 equatorial; N14 on C15 equatorial	0.93
3	C1-C2-O3-C4 -176°; C2-O3-C4-O5 -67°; O3-C4-O5-H28 -69°; O3-C4-C6-C7 -15°; C8-C9-C10-C11 98°; C10 on C11 axial; C12 on C11 equatorial; N14 on C15 equatorial	1.39
4	C1-C2-O3-C4 104°; C2-O3-C4-O5 -64°; O3-C4-O5-H28 -70°; O3-C4-C6-C7 169°; C8-C9-C10-C11 93°; C10 on C11 axial; C12 on C11 equatorial; N14 on C15 equatorial	1.46
5	C1-C2-O3-C4 177°; C2-O3-C4-O5 63°; O3-C4-O5-H28 62°; O3-C4-C6-C7 -46°; C8-C9-C10-C11 -84°; C10 on C11 axial; C12 on C11 equatorial; N14 on C15 equatorial	2.42

## CCO[C@H](O)c1ccc(C[C@@]23CCN[C@H]2COCC3)cc1

conformer	shape	ΔE (kcal/mol)
1	C1-C2-O3-C4 -84°; C2-O3-C4-O5 -71°; O3-C4-O5-H28 -67°; O3-C4-C6-C7 -16°; C8-C9-C10-C11 -92°; C10 on C11 axial; C12 on C11 equatorial; N14 on C15 equatorial	0.00
2	C1-C2-O3-C4 -86°; C2-O3-C4-O5 -70°; O3-C4-O5-H28 -65°; O3-C4-C6-C7 158°; C8-C9-C10-C11 -98°; C10 on C11 axial; C12 on C11 equatorial; N14 on C15 equatorial	1.35
3	C1-C2-O3-C4 171°; C2-O3-C4-O5 58°; O3-C4-O5-H28 -84°; O3-C4-C6-C7 -30°; C8-C9-C10-C11 88°; C10 on C11 axial; C12 on C11 equatorial; N14 on C15 equatorial	1.81
4	C1-C2-O3-C4 -177°; C2-O3-C4-O5 -66°; O3-C4-O5-H28 -72°; O3-C4-C6-C7 170°; C8-C9-C10-C11 -88°	2.06
5	C1-C2-O3-C4 -178°; C2-O3-C4-O5 -66°; O3-C4-O5-H28 -71°; O3-C4-C6-C7 -15°; C8-C9-C10-C11 -90°; C10 on C11 axial; C12 on C11 equatorial; N14 on C15 equatorial	2.47